# Reaction enthalpies from bond strengths (calculated, gas phase, 298.15 K, bond dissociation enthalpies in kJ/mol, from a machine-learned potential, ±2 kJ/mol)

C=CC(N)C(=O)NCF + chlorine, ClCl -> hydrogen chloride, Cl + C=CC(N)C(=O)NC(F)Cl
Broken: H-C in C=CC(N)C(=O)NCF 412, Cl-Cl in chlorine, ClCl 242
Formed: H-Cl in hydrogen chloride, Cl 431, C-Cl in C=CC(N)C(=O)NC(F)Cl 346
ΔH = 654 - 777 = -123 kJ/mol

CS(=O)(=O)c1cccc(N)c1N + chlorine, ClCl -> hydrogen chloride, Cl + Nc1cccc(S(=O)(=O)CCl)c1N
Broken: H-C in CS(=O)(=O)c1cccc(N)c1N 437, Cl-Cl in chlorine, ClCl 242
Formed: H-Cl in hydrogen chloride, Cl 431, C-Cl in Nc1cccc(S(=O)(=O)CCl)c1N 344
ΔH = 679 - 775 = -96 kJ/mol